Proton affinities of COCNC(=O)c1cccc(CO)c1, computed (isolated molecules, 298.15 K, machine-learned potential, ±0.6 kcal/mol)

ion formed: atom; proton affinity (kcal/mol)
COCNC(=[OH+])c1cccc(CO)c1: O; 218.0